Effects of one substituent, calculated (isolated molecules, 298.15 K, ±2 kJ/mol)

Deprotonation enthalpy:

| substituent | molecule | product | deprotonation enthalpy (kJ/mol) |
| --- | --- | --- | --- |
| trifluoromethyl | O=C(CO)NCC(F)(F)F | O=C(CO)[N-]CC(F)(F)F | 1418.2 |
| methylsulfonyl | CS(=O)(=O)CNC(=O)CO | CS(=O)(=O)C[N-]C(=O)CO | 1395.9 |
| phenyl | O=C(CO)NCc1ccccc1 | O=C(CO)[N-]Cc1ccccc1 | 1451.4 |
| tert-butyl | CC(C)(C)CNC(=O)CO | CC(C)(C)C[N-]C(=O)CO | 1460.9 |
| carbamoyl | NC(=O)CNC(=O)CO | NC(=O)C[N-]C(=O)CO | 1418.4 |
| chloro | O=C(CO)NCCl | O=C(CO)[N-]CCl | 1419.7 |
| mercapto | O=C(CO)NCS | O=C(CO)[N-]CS | 1432.7 |
| formyl | O=CCNC(=O)CO | O=CC[N-]C(=O)CO | 1434.8 |

| substituent | molecule | product | deprotonation enthalpy (kJ/mol) |
| --- | --- | --- | --- |
| carbamoyl | COS(=O)(=O)OCC(N)=O | COS(=O)(=O)O[CH-]C(N)=O | 1513.2 |
| formyl | COS(=O)(=O)OCC=O | COS(=O)(=O)O[CH-]C=O | 1428.7 |
| nitro | COS(=O)(=O)OC[N+](=O)[O-] | COS(=O)(=O)O[CH-][N+](=O)[O-] | 1421.6 |
| cyano | COS(=O)(=O)OCC#N | COS(=O)(=O)O[CH-]C#N | 1474.5 |
| methoxycarbonyl | COC(=O)COS(=O)(=O)OC | COC(=O)[CH-]OS(=O)(=O)OC | 1475.9 |
| carboxy | COS(=O)(=O)OCC(=O)O | COS(=O)(=O)O[CH-]C(=O)O | 1461.2 |
| methylsulfinyl | COS(=O)(=O)OCS(C)=O | COS(=O)(=O)O[CH-]S(C)=O | 1495.8 |

Proton affinity:

| substituent | molecule | product | proton affinity (kJ/mol) |
| --- | --- | --- | --- |
| methylsulfonyl | CS(=O)(=O)COCOCC(F)F | CS(=O)(=O)COC[OH+]CC(F)F | 838.9 |
| mercapto | FC(F)COCOCS | FC(F)C[OH+]COCS | 803.0 |
| H | COCOCC(F)F | COC[OH+]CC(F)F | 784.0 |
| phenoxy | FC(F)COCOCOc1ccccc1 | FC(F)C[OH+]COCOc1ccccc1 | 816.3 |
| vinyl | C=CCOCOCC(F)F | C=CCOC[OH+]CC(F)F | 812.4 |
| 4-aminophenyl | Nc1ccc(COCOCC(F)F)cc1 | Nc1ccc(COC[OH+]CC(F)F)cc1 | 840.9 |